Geometry and vibrations of N#CNCc1cnoc1O, C5H5N3O2, computed (isolated molecules, Å, at the energy minimum):

Harmonic vibrations (cm^-1): 29, 62, 142, 168, 261, 279, 306, 394, 440, 482, 578, 626, 653, 678, 723, 784, 879, 906, 917, 942, 1033, 1121, 1154, 1209, 1252, 1320, 1355, 1392, 1434, 1474, 1493, 1549, 1730, 2286, 3083, 3137, 3242, 3573, 3815
Zero-point energy: 67.1 kcal/mol
Entropy at 298.15 K (vibrations below 60 cm^-1 counted as 60): 395.5 J/(mol K)
Rotational constants (GHz): 2.560, 0.936, 0.731

15
C5H5N3O2
C 1.495 -0.673 -0.155
H 0.303 2.251 0.460
N 2.087 1.275 0.736
O 2.511 -0.040 0.423
N -2.664 1.669 1.356
C 0.851 1.333 0.320
H -0.857 -1.156 -1.412
C -0.931 -0.232 -0.843
C -2.350 0.680 0.834
C 0.398 0.119 -0.270
H 2.590 -2.191 -0.326
H -1.280 0.545 -1.520
N -1.998 -0.427 0.157
O 1.683 -1.938 -0.529
H -1.838 -1.216 0.768